**Heats of reaction (computed, isolated molecules, 298.15 K, ±3 kJ/mol)**

reaction: type | ΔH (kJ/mol) | ΔG (kJ/mol)
CC(=O)N=Cc1ccc(Cl)cc1 + O[N+](=O)[O-] = CC(=O)N=Cc1ccc(Cl)c([N+](=O)[O-])c1 + O: nitration of the aromatic ring with nitric acid | -92.7 | -86.9
CC(=O)N=Cc1ccc(Cl)cc1 + O[N+](=O)[O-] = CC(=O)N=Cc1ccc(Cl)cc1[N+](=O)[O-] + O: nitration of the aromatic ring with nitric acid | -99.0 | -93.1
C#Cc1ccc(Cl)cc1 + O[N+](=O)[O-] = C#Cc1ccc(Cl)c([N+](=O)[O-])c1 + O: nitration of the aromatic ring with nitric acid | -93.4 | -89.8
C#Cc1ccc(Cl)cc1 + C = C#C + Cc1ccc(Cl)cc1: exchange of groups with methane | 32.5 | 27.9
Brc1cnccc1C#Cn1cnc2c1CCS2 + [H][H] = Brc1cnccc1C=Cn1cnc2c1CCS2: hydrogenation of the C#C bond to C=C | -205.5 | -167.0
Brc1cnccc1C#Cn1cnc2c1CCS2 + O[N+](=O)[O-] = O=[N+]([O-])c1nc2c(n1C#Cc1ccncc1Br)CCS2 + O: nitration of the aromatic ring with nitric acid | -90.8 | -84.3
CN(C)C1CCC(OC(F)(F)F)C1N(C)C + ClCl = CN(C)C1C(OC(F)(F)F)CCC1(Cl)N(C)C + Cl: chlorination of a saturated carbon | -141.2 | -137.3
CN(C)C1CCC(OC(F)(F)F)C1N(C)C + ClCl = CN(C)C1C(Cl)CC(OC(F)(F)F)C1N(C)C + Cl: chlorination of a saturated carbon | -114.7 | -114.0
NC(=O)N1CCCO1 + O = N + O=C(O)N1CCCO1: hydrolysis of the C(=O)-N bond | 17.2 | 17.9
NC(=O)N1CCCO1 + ClCl = NC(=O)N1CCC(Cl)O1 + Cl: chlorination of a saturated carbon | -136.6 | -133.3
C=CC(OC=CCC(C)=O)S(C)(=O)=O + O = C=CC(OC(O)CCC(C)=O)S(C)(=O)=O: addition of water to the C=C bond | -77.6 | -29.9
C=CC(OC=CCC(C)=O)S(C)(=O)=O + Cl = CC(=O)CC=COC(C(C)Cl)S(C)(=O)=O: addition of hydrogen chloride to the C=C bond | -51.8 | -7.5